Molecules heated until they break, 1.5 ps at each temperature, calculated

| SMILES | first breaks at (K) | bonds broken | pieces |
| --- | --- | --- | --- |
| Clc1ccc([Si](c2ccc(Cl)cc2)(c2ccc(Cl)cc2)c2ccc(Cl)cc2)cc1 | none up to 4000 | none | C24H16Cl4Si |
| CC(C)([SiH3])C(C)(C)C1CC(CC(=O)Cl)CC(CC(=O)c2ccc(C34CC5CC(CC(C5)C3)C4)cc2)C1 | 3200 | C–Cl and C–H | C32H46O2Si and HCl |
| O=CNNC1C(C#C[SiH2]OOC2CCCCC2)C(C=O)C1N=NP | 1800 | C–N and N–P | C14H21N2O4Si, H2P and N2 (nitrogen) |
| O=S(=O)(NN[SiH3])NN[SiH3] | 3200 | 2 N–S | 2 SiH5N2 and SO2 |
| C1CC1PC12CC(PC3CC3)(C1)C2 | none up to 4000 | none | C11H18P2 |
| CC(C)(C=O)c1sc(C(C)(C)C=O)c(C(C)(C)C=O)c1C(C)(C)C=O | 3200 | C~C, C~S, 2 C–C and C–H | C10H14O2, C4H7O, C5H6S, CO (carbon monoxide) and H |
| C[SiH2]CC(C[SiH2]C)(C[SiH2]C)C[SiH2]C | 3200 | C–Si and Si–H | C8H24Si3 and CH4Si |
| CC(C)(C)OC(=O)C(C)(C)C12C3C4(OOC5CCCCC5)C1(C#CC(=O)OO)C1(C=O)C4(C/N=N/C(=O)Br)C3([SiH2]N)C12C(=O)ON=[N+]=[N-] | 1800 | C–O and N=N | C29H35BrN3O10Si, NO and N2 (nitrogen) |
| CC(C)(C(=O)O[SiH2]c1ccccc1)C(C(C)(C)C(=O)O[SiH2]c1ccccc1)(C(C)(C)C(=O)O[SiH2]c1ccccc1)C(C)(C)C(=O)O[SiH2]c1ccccc1 | 1800 | C–C | C31H39O6Si3 and C10H13O2Si |
| N#C[SiH]([SiH3])[SiH2]C1CCCCC1 | 3200 | Si–H and Si–Si | C7H13NSi2 and H4Si |
| CC(C)(c1ccc([SiH2]F)cc1)[SiH]([SiH](C(C)(C)c1ccc([SiH2]F)cc1)C(C)(C)c1ccc([SiH2]F)cc1)C(C)(C)c1ccc([SiH2]F)cc1 | 2500 | C–H and 2 C–Si | C18H27F2Si4, C9H12FSi and C9H11FSi |
| CC12CC([SiH2]S(=O)(=O)N=[N+]=[N-])(C1)C2 | 3200 | N–S | C6H11O2SSi and N3 |
| BNNC(=O)c1c(C(=O)C(=O)OBr)cc(C#CC#CC#N)c2cc(C=CCC34CC5CC(CC(C5)C3)C4)ccc12 | 2500 | Br–O and C–C | C30H27BN3O2, CO2 and Br |
| [SiH3]C12CC(N(S)Pc3ccc(P)cc3)(C1)C2 | 4000 | 4 C–C, C–H, C–Si, N–P, N–S, P–H and 2 Si–H | C6H6P2, CH3Si, C2H2N, C2H2, H2S (hydrogen sulfide) and H2 (hydrogen) |
| COCNS(=O)(=O)NCOC | 3200 | C–H, C–N and C–O | C2H8N2O3S, CH3 and CHO |
| O=C(C#CC(F)(F)F)PC1C(C(=O)N[N+](=O)[O-])C(c2ccc([SiH3])cc2)C1c1ccc(-c2ccc(C(=O)OC3CC3)cc2)cc1 | 3200 | 3 C–C, C–F, 2 C–P, N–N and P–H | C16H13O2, C11H12NOSi, C3F2P, NO2, CO (carbon monoxide) and HF (hydrogen fluoride) |
| Nc1cc(N)c(N)c(N)c1 | none up to 4000 | none | C6H10N4 |
| O=[N+]([O-])C1COCCOC([N+](=O)[O-])CO1 | 3200 | C–C, C–H, 2 C–N, 3 C–O and N–O | C2H4 (ethylene), C2H3O, HNO2, CH2O, CO (carbon monoxide) and 2 other small pieces |
| CC(C)(OOC12CC3CC(OOC(C)(C)[SiH2]F)(C1)CC(OOC(C)(C)[SiH2]F)(C3)C2)[SiH2]F | 2500 | 2 C–C, C–Si and 2 O–O | C13H21FO4Si, C3H8FOSi, C3H6O and SiH2F |
| Bc1ccc(C(=O)OC)cc1 | 4000 | C–C, C–H and C–O | C6H6B, CH2O, CO (carbon monoxide) and H |

---

| SMILES | first breaks at (K) | bonds broken | pieces |
| --- | --- | --- | --- |
| NC1CC12CC2N | 3200 | 3 C–C | C3H5N and C2H5N |
| N#Cc1ccc(NC23CC(c4ccc(/N=N/[SiH3])cc4)(C2)C3)cc1 | 3200 | C–N and N–Si | C18H15N2, H3Si and N2 |
| O=C(C12CC(Cl)(C1)C2)S(=O)(=O)C(=O)C12CC(Cl)(C1)C2 | 1800 | C–C and 2 C–S | 2 C6H6ClO and SO2 |
| O=C(NP)c1ccc([SiH]([SiH3])c2ccc(C(=O)NP)cc2)cc1 | 4000 | C–C, C–N, N–H, 2 P–H, Si–H and Si–Si | C13H11NOPSi, H4Si, CO (carbon monoxide), PN and 3 H |

---

| SMILES | first breaks at (K) | bonds broken | pieces |
| --- | --- | --- | --- |
| O=C(O)PB[SiH2][SiH](CBP)C(=O)ONO | 1800 | Si–H | C3H12B2NO5P2Si2 and H |
| FC(F)C12C3C4(C(F)F)C1(C(F)F)C1(C(F)F)C2(C(F)F)C3(C(F)F)C41C(F)F | 4000 | 5 C–C, 3 C–F and 2 C–H | C14H6F10, 2 HF, CF and F |
| SOO[SiH2]OC1COC(O[SiH2]OOS)COC(O[SiH2]OOS)CO1 | 1800 | 3 O–O | C6H15O9Si3 and 3 HSO |
| CC(C)(BF)[SiH]([SiH3])C(C)(C)BF | 4000 | B–H, 2 C–C and 3 Si–H | C5H13B2F2Si2, CH3 and H2 |

---

| SMILES | first breaks at (K) | bonds broken | pieces |
| --- | --- | --- | --- |
| FC(F)(F)C(F)(F)NB1N(NC(F)(F)C(F)(F)F)B(NC(F)(F)C(F)(F)F)N(NC(F)(F)C(F)(F)F)B(NC(F)(F)C(F)(F)F)N1NC(F)(F)C(F)(F)F | 3200 | B–N and N–N | C10H5B3F25N8 and C2HF5N |
| N#Cc1ccc(C=CC2CCCC(N=[N+]=[N-])C2)cc1 | 4000 | C–C, C–H and N=N | C15H16N2 and N2 |
| N#CPOC(=O)c1cccc(C(=O)OPC#N)c1C(=O)OPC#N | 3200 | C–C, O–P and 2 P–H | C11H4N3O4P3, CO2 and H2 |
| CNNNC(NN/N=N/[N+](=O)[O-])c1ccccc1 | 1800 | 2 N–N | C8H14N5, NO2 and N2 (nitrogen) |

---

| SMILES | first breaks at (K) | bonds broken | pieces |
| --- | --- | --- | --- |
| O=CC1CC12CC2C=O | 4000 | 3 C–C and 2 C–H | C3H4O, C4H2O and H2 |
| BrC1CCC1C12CC3CC(CC(C3)C1)C2 | 3200 | Br–C and 2 C–C | C14H21 and Br |
| c1c(N=NC2CC2)sc(N=NC2CC2)c1N=NC1CC1 | 3200 | C~C, 5 C–C, C–H, 2 C–N and 2 N=N | C6H5N2S, C3H5, C2H4 (ethylene), 2 CHN and N2 (nitrogen) |
| [SiH3]C#Cc1ccc(C2CCCC(C=CSS)C2)cc1 | 4000 | C–C, 2 C–H and C–S | C16H18Si, HS2 and H |
| FC(F)(F)B1NBNB(C(F)(F)F)N1 | 4000 | C–F and N–H | C2H3B3F5N3, F and H |
| N#Cc1ccc(CC(F)(F)[SiH]2O[SiH2]O[Si](C#CBr)(C(=O)N/C=C/BC34CC5CC(CC(C5)C3)C4)O2)cc1 | 3200 | C–C and C–H | C24H27BBrF2N2O4Si3 and H |
| C(#CC12CC(C1)C2)C1CC12CC2C1CC1 | 3200 | 3 C–C | C12H13 and C3H5 |
| BB[Si](F)([SiH2]NC(=O)NC1CCCCC1)S[SiH2]C(C)(C)C | 3200 | B–B, B–H, B–Si, C–H, C–Si, F–Si, N–Si, 3 Si–H and S–Si | C7H18BFN2OSSi3, C4H8 and BH3 |
| CC(C)(C)C(F)(F)c1cc(CC(=O)NO)sc1C(=O)OC1CC1 | 4000 | C~C, C~S, 4 C–C, 2 C–H, C–O and N–O | C3H6, C4H3NO, C3H5, C3F2S, CH3 and 2 other small pieces |
| ONN[SiH]([SiH3])NNO | 2500 | N–O and N–Si | Si2H7N2O, H2N2 and HO |
| O=C(O[SiH2]F)C1COC(C(=O)O[SiH2]F)COC(C(=O)O[SiH2]F)CO1 | 4000 | 2 C–C, C–H, 3 C–O and O–Si | C5H9F2O6Si2, SiH2OF, CH2O, C2H2 and CO (carbon monoxide) |
| O=C(O)[SiH2][PH]1=NP([SiH2]C(=O)O)([SiH2]C(=O)O)=NP([SiH2]C(=O)O)([SiH2]C(=O)O)=N1 | 2500 | 2 C–O and 2 C–Si | C3H16N3O8P3Si5 and 2 CO |
| CNN[SiH2]c1ccc2ccc3cc(SS)c(P)c4ccc1c2c34 | none up to 4000 | none | C17H17N2PS2Si |
| CC(C)(c1ccc2c(c1)C1(C(C)(C)C(F)(F)C(F)(F)F)c3ccc(C(C)(C)C(F)(F)C(F)(F)F)cc3C2(C(C)(C)C(F)(F)C(F)(F)F)c2cc(C(C)(C)C(F)(F)C(F)(F)F)ccc21)C(F)(F)C(F)(F)F | 3200 | 2 C–C | C39H30F20, C5H6F5 and CH3 |
| CC=Cc1ccc2c(c1)C1c3ccccc3C2(C=CC)c2cc(C=CC)ccc21 | 4000 | 2 C–C and C–H | C28H22 and CH4 (methane) |
| ONC12CC3(NO)CC(NO)(C1)CC(NO)(C2)C3 | 3200 | C–C, C–N, N–H and N–O | C10H16N3O2, H2NO and H2O |
| CC(C)(NP)Pc1ccc(-c2ccc(OC34CC(S)(C3)C4)cc2)c(NNSSN)c1C#N | 2500 | N–S | C21H25N4OP2S and H2NS2 |
| [N-]=[N+]=Nc1ccc(N=[N+]=[N-])c(N=[N+]=[N-])c1 | 2500 | C~C and 2 N=N | C6H3N5 and 2 N2 (nitrogen) |
| O=S(=O)([SiH2]NN[SiH2]F)[SiH2]NN[SiH2]F | 4000 | F–Si, 2 N–H, N–N, 3 N–Si, Si–H and S–Si | SiH3N2SO2, Si2H4NF, SiHF, H2N and 2 H |
| CC(C)(NCSSNO)C(=O)C(F)(F)F | 2500 | N–S | C6H9F3NOS2 and H2NO |

---

SMILES                                                                                                                                                                                first breaks at (K)  bonds broken                  pieces
CC(C)(C)c1ccc2c(c1)C1(C(C)(C)C)c3ccc(C(C)(C)C)cc3C2(C(C)(C)C)c2cc(C(C)(C)C)ccc21                                                                                                      4000                 5 C–C and C–H                 C34H39, C3H6 and 3 CH3
[N-]=[N+]=NC(=O)NC(=O)C1CCC1[N+](=O)[O-]                                                                                                                                              3200                 2 C–N and N=N                 C6H7N2O2, NO2 and N2
O=C([N+](=O)[O-])C12CC(N=N[SiH](N=NC34CC(C(=O)[N+](=O)[O-])(C3)C4)[Si](N=NC34CC(C(=O)[N+](=O)[O-])(C3)C4)(N=NC34CC(C(=O)[N+](=O)[O-])(C3)C4)N=NC34CC(C(=O)[N+](=O)[O-])(C3)C4)(C1)C2  1800                 C–N                           C30H31N14O13Si2 and NO2
COC(C)(C)C12CC3CC(C1)CC(C(C)(C)OC)(C3)C2                                                                                                                                              4000                 6 C–C, 3 C–H and C–O          C9H10O, C4H8O, C3H5, CH4, CH3 and H2 (hydrogen)
COc1ccc2c(c1)C1c3ccccc3C2c2ccc(SSC)cc21                                                                                                                                               4000                 C~C, 2 C–C, C–H, C–O and C–S  C14H9S2, C6H4, CH2O and CH3
CC(C)(C)[Si](NO)(SSC12CC3CC(CC(C3)C1)C2)[Si](SSOOC=O)(C(=O)O)C(=O)[N+](=O)[O-]                                                                                                        1000                 C–H, C–N, C–Si and O–O        C15H27N2O6S4Si2, CO2 (carbon dioxide), CO (carbon monoxide) and H
BC(C)(C)C1CCC1C(B)(C)C                                                                                                                                                                2500                 B–C, B–H, C–C and C–H         C10H19B and BH3
CC(=O)NNC12c3ccccc3C(c3ccccc31)c1ccc(C3CCCCC3)cc12                                                                                                                                    4000                 2 C–C and N–N                 C26H24N, CH3 and CHNO